Conformers (calculated, isolated molecules, atoms numbered as in the SMILES, hydrogens last, ±0.1 kcal/mol)

**CO[C@H]1CCCC[C@H]2O[C@H]2[C@@H]1CO**

conformer: shape, ΔE (kcal/mol)
1: C1-O2-C3-C4 73°; C10-C11-C12-O13 167°; C11-C12-O13-H31 41°; hydrogen bond O13-H···O2 1.95 Å, 0.00
2: C1-O2-C3-C4 81°; C10-C11-C12-O13 -64°; C11-C12-O13-H31 171°, 0.75
3: C1-O2-C3-C4 74°; C10-C11-C12-O13 -72°; C11-C12-O13-H31 -77°, 1.48
4: C1-O2-C3-C4 92°; C10-C11-C12-O13 -68°; C11-C12-O13-H31 175°, 2.02
5: C1-O2-C3-C4 -55°; C10-C11-C12-O13 173°; C11-C12-O13-H31 57°; hydrogen bond O13-H···O2 2.00 Å, 3.19

**CN(C)[C@H](C[C@@H]1CO1)C(=O)O**

1: C1-N2-C4-C5 -43°; N2-C4-C5-C6 -62°; C4-C5-C6-C7 157°; N2-C4-C9-O10 -159°; C4-C9-O11-H24 -5°; hydrogen bond O11-H···N2 1.94 Å, 0.00
2: C1-N2-C4-C5 53°; N2-C4-C5-C6 -74°; C4-C5-C6-C7 166°; N2-C4-C9-O10 159°; C4-C9-O11-H24 6°; hydrogen bond O11-H···N2 1.92 Å, 0.23
3: C1-N2-C4-C5 -43°; N2-C4-C5-C6 -61°; C4-C5-C6-C7 -94°; N2-C4-C9-O10 -160°; C4-C9-O11-H24 -4°; hydrogen bond O11-H···N2 1.95 Å, 0.31
4: C1-N2-C4-C5 -151°; N2-C4-C5-C6 63°; C4-C5-C6-C7 139°; N2-C4-C9-O10 106°; C4-C9-O11-H24 177°, 0.57
5: C1-N2-C4-C5 45°; N2-C4-C5-C6 68°; C4-C5-C6-C7 -109°; N2-C4-C9-O10 161°; C4-C9-O11-H24 5°; hydrogen bond O11-H···N2 1.89 Å, 1.16

**C[C@H](C=O)Cc1ccccc1**

1: C1-C2-C3-O4 -124°; C1-C2-C5-C6 -64°; C2-C5-C6-C7 -75°, 0.00
2: C1-C2-C3-O4 -142°; C1-C2-C5-C6 48°; C2-C5-C6-C7 83°, 0.61
3: C1-C2-C3-O4 -5°; C1-C2-C5-C6 -174°; C2-C5-C6-C7 -104°, 0.62
4: C1-C2-C3-O4 2°; C1-C2-C5-C6 59°; C2-C5-C6-C7 85°, 0.67
5: C1-C2-C3-O4 128°; C1-C2-C5-C6 -63°; C2-C5-C6-C7 -74°, 0.68